Bond strengths, calculated (isolated molecules, 298.15 K, some bonds left out, ±0.5 kcal/mol)

**CC(=O)CC(CO)[N+](=O)[O-]**

| bond | radicals formed | bond dissociation enthalpy (kcal/mol) |
| --- | --- | --- |
| C-N | CC(=O)C[CH]CO + O=[N+][O-] | 62.1 |
| C-C | [CH2]C(C)=O + O=[N+]([O-])[CH]CO | 84.5 |
| C-C | C[C]=O (acetyl radical) + [CH2]C(CO)[N+](=O)[O-] | 85.1 |
| C-C | [CH3] (methyl radical) + O=[C]CC(CO)[N+](=O)[O-] | 86.6 |
| C-C | CC(=O)C[CH][N+](=O)[O-] + [CH2]O | 87.0 |
| C-H | CC(=O)CC([CH]O)[N+](=O)[O-] + [H] (hydrogen atom) | 93.6 |
| C-H | CC(=O)[CH]C(CO)[N+](=O)[O-] + [H] (hydrogen atom) | 95.2 |
| C-O | [CH2]C(CC(C)=O)[N+](=O)[O-] + [OH] (hydroxyl radical) | 96.3 |
| C-H | CC(=O)C[C](CO)[N+](=O)[O-] + [H] (hydrogen atom) | 96.3 |
| C-H | [CH2]C(=O)CC(CO)[N+](=O)[O-] + [H] (hydrogen atom) | 96.6 |
| O-H | CC(=O)CC(C[O])[N+](=O)[O-] + [H] (hydrogen atom) | 108.1 |

**CC(=O)CC(CO)c1ccc(C#N)cc1**

| bond | radicals formed | bond dissociation enthalpy (kcal/mol) |
| --- | --- | --- |
| C-C | [CH2]C(C)=O + N#Cc1ccc([CH]CO)cc1 | 73.3 |
| C-C | CC(=O)C[CH]c1ccc(C#N)cc1 + [CH2]O | 74.2 |
| C-C | C[C]=O (acetyl radical) + [CH2]C(CO)c1ccc(C#N)cc1 | 84.0 |
| C-C | [CH3] (methyl radical) + N#Cc1ccc(C(CO)C[C]=O)cc1 | 85.9 |
| C-H | CC(=O)C[C](CO)c1ccc(C#N)cc1 + [H] (hydrogen atom) | 86.5 |
| C-H | CC(=O)[CH]C(CO)c1ccc(C#N)cc1 + [H] (hydrogen atom) | 93.2 |
| C-H | CC(=O)CC([CH]O)c1ccc(C#N)cc1 + [H] (hydrogen atom) | 93.8 |
| C-O | [CH2]C(CC(C)=O)c1ccc(C#N)cc1 + [OH] (hydroxyl radical) | 94.7 |
| C-H | [CH2]C(=O)CC(CO)c1ccc(C#N)cc1 + [H] (hydrogen atom) | 95.8 |
| C-C | CC(=O)C[CH]CO + N#Cc1cc[c]cc1 | 101.6 |
| O-H | CC(=O)CC(C[O])c1ccc(C#N)cc1 + [H] (hydrogen atom) | 104.7 |
| C-H | CC(=O)CC(CO)c1[c]cc(C#N)cc1 + [H] (hydrogen atom) | 112.9 |
| C-H | CC(=O)CC(CO)c1c[c]c(C#N)cc1 + [H] (hydrogen atom) | 114.3 |
| C-C | CC(=O)CC(CO)c1cc[c]cc1 + [C]#N | 133.7 |

**CC(=O)CC(CO)c1ccncc1**

| bond | radicals formed | bond dissociation enthalpy (kcal/mol) |
| --- | --- | --- |
| C-C | [CH2]C(C)=O + OC[CH]c1ccncc1 | 74.2 |
| C-C | CC(=O)C[CH]c1ccncc1 + [CH2]O | 75.4 |
| C-C | C[C]=O (acetyl radical) + [CH2]C(CO)c1ccncc1 | 83.8 |
| C-C | [CH3] (methyl radical) + O=[C]CC(CO)c1ccncc1 | 85.2 |
| C-H | CC(=O)C[C](CO)c1ccncc1 + [H] (hydrogen atom) | 87.0 |
| C-H | CC(=O)[CH]C(CO)c1ccncc1 + [H] (hydrogen atom) | 92.0 |
| C-H | CC(=O)CC([CH]O)c1ccncc1 + [H] (hydrogen atom) | 95.3 |
| C-O | [CH2]C(CC(C)=O)c1ccncc1 + [OH] (hydroxyl radical) | 95.4 |
| C-H | [CH2]C(=O)CC(CO)c1ccncc1 + [H] (hydrogen atom) | 95.8 |
| C-C | CC(=O)C[CH]CO + [c]1ccncc1 | 100.6 |
| O-H | CC(=O)CC(C[O])c1ccncc1 + [H] (hydrogen atom) | 104.6 |
| C-H | CC(=O)CC(CO)c1c[c]ncc1 + [H] (hydrogen atom) | 107.0 |
| C-H | CC(=O)CC(CO)c1[c]cncc1 + [H] (hydrogen atom) | 112.2 |

**CC(=O)CC(O)CO**

| bond | radicals formed | bond dissociation enthalpy (kcal/mol) |
| --- | --- | --- |
| C-C | [CH2]C(C)=O + O[CH]CO | 83.6 |
| C-C | CC(=O)C[CH]O + [CH2]O | 85.5 |
| C-C | [CH3] (methyl radical) + O=[C]CC(O)CO | 86.2 |
| C-C | C[C]=O (acetyl radical) + [CH2]C(O)CO | 86.8 |
| C-H | CC(=O)[CH]C(O)CO + [H] (hydrogen atom) | 94.3 |
| C-H | CC(=O)C[C](O)CO + [H] (hydrogen atom) | 94.5 |
| C-H | CC(=O)CC(O)[CH]O + [H] (hydrogen atom) | 95.4 |
| C-H | [CH2]C(=O)CC(O)CO + [H] (hydrogen atom) | 96.4 |
| C-O | [CH2]C(O)CC(C)=O + [OH] (hydroxyl radical) | 97.1 |
| C-O | CC(=O)C[CH]CO + [OH] (hydroxyl radical) | 98.3 |
| O-H | CC(=O)CC(O)C[O] + [H] (hydrogen atom) | 106.7 |
| O-H | CC(=O)CC([O])CO + [H] (hydrogen atom) | 108.5 |

**CC(=O)CCC([SiH3])CO**

| bond | radicals formed | bond dissociation enthalpy (kcal/mol) |
| --- | --- | --- |
| C-Si | CC(=O)CC[CH]CO + [SiH3] | 82.6 |
| C-C | [CH2]C(C)=O + [CH2]C([SiH3])CO | 83.3 |
| C-C | CC(=O)CC[CH][SiH3] + [CH2]O | 84.5 |
| C-C | [CH3] (methyl radical) + O=[C]CCC([SiH3])CO | 86.2 |
| C-C | C[C]=O (acetyl radical) + [CH2]CC([SiH3])CO | 86.3 |
| C-C | [CH2]CC(C)=O + OC[CH][SiH3] | 86.7 |
| C-H | CC(=O)[CH]CC([SiH3])CO + [H] (hydrogen atom) | 90.5 |
| Si-H | CC(=O)CCC([SiH2])CO + [H] (hydrogen atom) | 92.5 |
| C-O | [CH2]C([SiH3])CCC(C)=O + [OH] (hydroxyl radical) | 94.1 |
| C-H | CC(=O)CC[C]([SiH3])CO + [H] (hydrogen atom) | 94.4 |
| C-H | CC(=O)CCC([SiH3])[CH]O + [H] (hydrogen atom) | 95.8 |
| C-H | [CH2]C(=O)CCC([SiH3])CO + [H] (hydrogen atom) | 96.5 |
| C-H | CC(=O)C[CH]C([SiH3])CO + [H] (hydrogen atom) | 96.7 |
| O-H | CC(=O)CCC([SiH3])C[O] + [H] (hydrogen atom) | 106.9 |

**CC(=O)NC(CO)CCCO**

| bond | radicals formed | bond dissociation enthalpy (kcal/mol) |
| --- | --- | --- |
| C-C | CC(=O)N[CH]CCCO + [CH2]O | 83.0 |
| C-C | CC(=O)N[CH]CO + [CH2]CCO | 87.1 |
| C-C | [CH3] (methyl radical) + O=[C]NC(CO)CCCO | 89.7 |
| C-C | [CH2]CC(CO)NC(C)=O + [CH2]O | 89.7 |
| C-H | CC(=O)NC(CO)CC[CH]O + [H] (hydrogen atom) | 93.0 |
| C-C | [CH2]C(CO)NC(C)=O + [CH2]CO | 93.3 |
| C-H | CC(=O)N[C](CO)CCCO + [H] (hydrogen atom) | 95.6 |
| C-H | CC(=O)NC([CH]O)CCCO + [H] (hydrogen atom) | 96.0 |
| C-O | [CH2]C(CCCO)NC(C)=O + [OH] (hydroxyl radical) | 96.0 |
| C-O | [CH2]CCC(CO)NC(C)=O + [OH] (hydroxyl radical) | 98.3 |
| C-H | CC(=O)NC(CO)C[CH]CO + [H] (hydrogen atom) | 98.4 |
| C-H | CC(=O)NC([CH]CCO)CO + [H] (hydrogen atom) | 99.4 |
| C-N | CC([NH])=O + OC[CH]CCCO | 99.5 |
| C-H | [CH2]C(=O)NC(CO)CCCO + [H] (hydrogen atom) | 100.3 |
| C-N | C[C]=O (acetyl radical) + [NH]C(CO)CCCO | 100.8 |
| O-H | CC(=O)NC(C[O])CCCO + [H] (hydrogen atom) | 105.3 |
| O-H | CC(=O)NC(CO)CCC[O] + [H] (hydrogen atom) | 107.4 |

**CC(=O)NCC(C)CO**

| bond | radicals formed | bond dissociation enthalpy (kcal/mol) |
| --- | --- | --- |
| C-C | [CH2]NC(C)=O + C[CH]CO | 87.2 |
| C-C | [CH3] (methyl radical) + CC(CO)CN[C]=O | 90.1 |
| C-C | C[CH]CNC(C)=O + [CH2]O | 90.6 |
| C-C | CC(=O)NC[CH]CO + [CH3] (methyl radical) | 90.7 |
| C-H | CC(=O)NCC(C)[CH]O + [H] (hydrogen atom) | 95.5 |
| C-H | CC(=O)N[CH]C(C)CO + [H] (hydrogen atom) | 96.8 |
| C-H | C[C](CO)CNC(C)=O + [H] (hydrogen atom) | 98.6 |
| C-H | [CH2]C(=O)NCC(C)CO + [H] (hydrogen atom) | 98.6 |
| C-O | [CH2]C(C)CNC(C)=O + [OH] (hydroxyl radical) | 98.9 |
| C-N | C[C]=O (acetyl radical) + CC(C[NH])CO | 99.0 |
| C-N | CC([NH])=O + [CH2]C(C)CO | 100.6 |
| C-H | [CH2]C(CO)CNC(C)=O + [H] (hydrogen atom) | 101.8 |
| N-H | CC(=O)[N]CC(C)CO + [H] (hydrogen atom) | 108.3 |
| O-H | CC(=O)NCC(C)C[O] + [H] (hydrogen atom) | 108.9 |

**CC(=O)NCC(CO)[N+](=O)[O-]**

| bond | radicals formed | bond dissociation enthalpy (kcal/mol) |
| --- | --- | --- |
| C-N | CC(=O)NC[CH]CO + O=[N+][O-] | 64.4 |
| C-C | [CH2]NC(C)=O + O=[N+]([O-])[CH]CO | 87.4 |
| C-C | CC(=O)NC[CH][N+](=O)[O-] + [CH2]O | 90.3 |
| C-C | [CH3] (methyl radical) + O=[C]NCC(CO)[N+](=O)[O-] | 91.6 |
| C-H | CC(=O)NC[C](CO)[N+](=O)[O-] + [H] (hydrogen atom) | 95.5 |
| C-H | CC(=O)N[CH]C(CO)[N+](=O)[O-] + [H] (hydrogen atom) | 95.7 |
| C-H | CC(=O)NCC([CH]O)[N+](=O)[O-] + [H] (hydrogen atom) | 96.0 |
| C-H | [CH2]C(=O)NCC(CO)[N+](=O)[O-] + [H] (hydrogen atom) | 98.6 |
| C-O | [CH2]C(CNC(C)=O)[N+](=O)[O-] + [OH] (hydroxyl radical) | 98.8 |
| C-N | CC([NH])=O + [CH2]C(CO)[N+](=O)[O-] | 100.8 |
| C-N | C[C]=O (acetyl radical) + [NH]CC(CO)[N+](=O)[O-] | 103.1 |
| O-H | CC(=O)NCC(C[O])[N+](=O)[O-] + [H] (hydrogen atom) | 110.3 |
| N-H | CC(=O)[N]CC(CO)[N+](=O)[O-] + [H] (hydrogen atom) | 111.5 |